**Conformers of CS(=O)(=O)[C@@H]1CC[C@H](N)C1=O, computed (isolated molecules, atoms numbered as in the SMILES, hydrogens last, machine-learned potential, ±0.4 kJ/mol)**

conformer,shape,energy above the lowest (kJ/mol)
1,C1-S2-C5-C6 -178°; C7-C8-N9-H21 180°,0.00
2,C1-S2-C5-C6 179°; C7-C8-N9-H21 88°,3.34
3,C1-S2-C5-C6 -174°; C7-C8-N9-H21 -57°,7.92
4,C1-S2-C5-C6 -177°; C7-C8-N9-H21 -170°,11.41
5,C1-S2-C5-C6 81°; C7-C8-N9-H21 -177°,15.13